Tautomers, computed (isolated molecules, 298.15 K, ±0.4 kcal/mol):

tautomer A: tautomer B; ΔH (A to B) (kcal/mol); ΔG (A to B) (kcal/mol); B at equilibrium (%)
COC=C(O)C1CC1: COCC(=O)C1CC1; -9.1; -9.2; >99
COCC(O)=C1CC1: COCC(=O)C1CC1; -22.0; -21.9; >99
C=CC(S)N=C(O)c1ccccc1: C=CC(S)NC(=O)c1ccccc1; -11.8; -12.1; >99